**Enthalpies of isomers (calculated, gas phase, 298.15 K, ±0.5 kcal/mol)**

C9H12O2:

isomer: enthalpy above the lowest of these (kcal/mol)
OCC[C@H](O)c1ccccc1: 0.0
OCCc1cccc(CO)c1: 2.5
COc1cccc(CCO)c1: 8.4
COCCOc1ccccc1: 19.9
CC(=O)C[C@H]1C=C(C(C)=O)C1: 27.5
C=C(C)C=C=CCC(=O)OC: 38.1
C#CC[C@H](CC=C)OC(C)=O: 40.7
C#CC/C=C/[C@H](O)CC(C)=O: 49.7
C=CC/C=C/OCC(=C)C=O: 52.3
O=C(/C=C/[C@H]1CO1)CC1CC1: 60.1
C=C(CO)CO/C=C\C#CC: 71.5
C=CC(C=C)O/C=C\[C@H]1CO1: 78.1

C5H5F3N2O2:

N#C[C@](N)(CC(F)(F)F)C(=O)O: 0.0
NC(=O)/N=C/C=C/OC(F)(F)F: 9.0
OCc1cc(OC(F)(F)F)[nH]n1: 24.9
CCc1nc(OC(F)(F)F)no1: 29.2
COc1cc(OC(F)(F)F)[nH]n1: 30.8

C8H19NOSi:

CCCC(=N)OC[Si](C)(C)C: 0.0
C=C(C)C[C@](N)(O)[Si](C)(C)C: 5.5
CC(C)C/C(=N\O)[Si](C)(C)C: 24.4
CO/C(C[SiH3])=N/CC(C)(C)C: 27.9
CC(C)[C@H](C[Si](C)(C)C)N=O: 40.1

C13H16BBr2N5O2S:

CCN1CN[C@H](B(O)O)[C@@]2(C#Cc3cc(Br)nnn3)SC[C@H](Br)[C@@H]12: 0.0
CCN1CN[C@H](B(O)O)[C@@]2(C#Cc3cc(Br)nnn3)SC[C@H](Br)[C@H]12: 3.3
CCN1CN[C@H](B(O)O)[C@]2(C#Cc3cc(Br)nnn3)SC[C@H](Br)[C@H]12: 4.9
CCN1CN[C@H](B(O)O)[C@]2(C#Cc3cc(Br)nnn3)SC[C@H](Br)[C@@H]12: 6.1